Computed deprotonation enthalpies (gas phase, 298.15 K, ±0.02 eV)

**CCOC(=O)C(C)N**

ion formed: atom | deprotonation enthalpy (eV)
CCOC(=O)[C-](C)N: C | 16.164
CCOC(=O)C(C)[NH-]: N | 16.810

**C#CCC(=S)OC**

[C-]#CCC(=S)OC: C | 16.220

**CCC(=O)NCC(F)(F)F**

CCC(=O)[N-]CC(F)(F)F: N | 15.095
C[CH-]C(=O)NCC(F)(F)F: C | 15.968